Isomers, calculated (gas phase, 298.15 K)

C7H16BNO4S2 (±0.011 eV)

isomer: enthalpy above the lowest of these (eV)
CN[C@@]1(B(O)O)CC[C@H](S(C)(=O)=O)CS1: 0.191
CN[C@@]1(B(O)O)CC[C@@H](S(C)(=O)=O)CS1: 0.000

C12H13NO4 (±0.012 eV)

CC(=O)CCO/C=C\c1ccc([N+](=O)[O-])cc1: 0.001
CC(=O)CCO/C=C/c1ccc([N+](=O)[O-])cc1: 0.000

C14H19N3O2 (±0.013 eV)

O=C(O[C@@]12CCCCN[C@H]1CCC2)c1ncccn1: 0.046
O=C(O[C@@]12CCCCN[C@@H]1CCC2)c1ncccn1: 0.000

C12H13N3O5S (±0.013 eV)

CCO[C@@H]1[C@H](C(=O)Nc2ccco2)c2snnc2O[C@@H]1O: 0.104
CCO[C@@H]1[C@@H](O)Oc2nnsc2[C@@H]1C(=O)Nc1ccco1: 0.065
CCO[C@H]1[C@H](C(=O)Nc2ccco2)c2snnc2O[C@@H]1O: 0.054
CCO[C@@H]1[C@H](O)Oc2nnsc2[C@H]1C(=O)Nc1ccco1: 0.000

C5H8N2O2 (±0.018 eV)

C#CCCN(C)[N+](=O)[O-]: 4.575
CC#CCN(C)[N+](=O)[O-]: 4.488
COC[C@@H](CC#N)N=O: 2.662
CO[C@@H](CCC#N)N=O: 2.451
C#CCNC(=O)NCO: 0.751
COCN(C=O)CC#N: 0.341
N#CCN(C=O)CCO: 0.019
COC(=O)CNCC#N: 0.000

C11H19N (±0.02 eV)

CN(C)[C@@H]1C[C@@H]2[C@H]3CCC[C@H]3[C@@H]21: 2.023
C1C[C@@H]2C[C@@H]3CC[C@@H]3C[C@H]2CN1: 0.780
C1CN[C@@]23CC[C@@H]2CCC[C@H]3C1: 0.633
C1C[C@@H]2CC[C@@H]3CNC[C@@H]3[C@H]2C1: 0.234
C1C[C@@H]2CC[C@H]3CCNC[C@@]23C1: 0.100
C1C[C@@H]2C[C@@H]3CNCC[C@H]3[C@@H]2C1: 0.100
C1CC[C@@]23CCC[C@@H]2NC[C@H]3C1: 0.025
C1CC[C@@H]2[C@@H](C1)C[C@@H]1CCN[C@@H]12: 0.000